Conformers of CSSCCO, computed (gas phase, atoms numbered as in the SMILES, hydrogens last, from a machine-learned potential, ±0.4 kJ/mol):

conformer	shape	energy above the lowest (kJ/mol)
1	C1-S2-S3-C4 -94°; S2-S3-C4-C5 65°; S3-C4-C5-O6 56°; C4-C5-O6-H14 -46°	0.0
2	C1-S2-S3-C4 85°; S2-S3-C4-C5 70°; S3-C4-C5-O6 61°; C4-C5-O6-H14 -58°	0.1
3	C1-S2-S3-C4 79°; S2-S3-C4-C5 60°; S3-C4-C5-O6 -81°; C4-C5-O6-H14 60°	4.2
4	C1-S2-S3-C4 86°; S2-S3-C4-C5 71°; S3-C4-C5-O6 -179°; C4-C5-O6-H14 176°	7.4
5	C1-S2-S3-C4 -92°; S2-S3-C4-C5 57°; S3-C4-C5-O6 -83°; C4-C5-O6-H14 41°	7.6